(BN)2 clusters (±0.5 kcal/mol), computed

| isomer | shape | neighbours per atom | relative energy (kcal/mol) |
| --- | --- | --- | --- |
| A | flat | 2.0 | 0 |
| B | straight | 1.5 | 4 |
| C | flattened | 2.0 | 30 |
| D | straight | 1.5 | 39 |
| E | straight | 1.5 | 48 |
| F | flat | 2.5 | 51 |
| G | flat | 2.0 | 53 |

Isomer A (Å):
B 0.094 -0.634 -0.087
N -0.571 -0.402 1.159
N 0.467 0.585 -0.738
B -0.196 0.817 0.509

Neighbours:
B: 2 with 2 N
N: 2 with 2 B

Isomer B (Å):
atom,x,y,z
B,1.336,-1.033,0.414
N,-2.397,-0.294,-0.603
N,0.145,-0.798,0.090
B,-1.147,-0.541,-0.263

Neighbours:
B: 1 with 1 N, 1 with 2 N
N: 1 with 1 B, 1 with 2 B

Isomer C (Å):
B (-0.38, 0.78, -0.19); N (1.02, 0.45, -0.10); B (0.51, -0.89, -0.25); N (-0.59, -0.43, 0.57)

Neighbours:
B: 2 with 2 N
N: 2 with 2 B


(NaCl)4 clusters (±0.5 kcal/mol)

isomer  shape  neighbours per atom  relative energy (kcal/mol)
A       round  3.0                  0
B       flat   2.5                  18
C       long   2.8                  22

Isomer A (Å):
Na (1.00, 0.51, 0.70); Cl (1.66, -0.23, 3.14); Cl (3.42, 1.10, -0.14); Na (3.99, 0.70, 2.39); Cl (0.23, 2.95, 1.27); Na (1.21, 2.31, 3.62); Na (2.75, 3.47, 0.77); Cl (3.66, 3.17, 3.22)

Neighbours:
Cl: 4 with 3 Na
Na: 4 with 3 Cl

Isomer B (Å):
8
Na4Cl4
Na     -1.072     -1.773     -1.971
Na     -3.003      0.384     -0.302
Cl      4.535     -0.762     -0.765
Na      2.006     -0.375     -0.752
Cl      1.393     -2.477     -2.374
Na      3.930     -2.660     -2.253
Cl     -3.610     -1.530     -1.768
Cl     -0.457      0.358     -0.373

Neighbours:
Cl: 2 with 2 Na, 2 with 3 Na
Na: 2 with 3 Cl, 2 with 2 Cl

Isomer C (Å):
8
Na4Cl4
Cl     -2.609      0.282     -0.435
Cl      0.418     -0.345     -2.238
Cl      0.475     -1.196      1.745
Na      1.606      0.676      3.035
Na     -0.869     -1.738     -0.374
Na      0.018      1.081      0.166
Cl      1.258      2.738      1.687
Na     -1.830      0.649     -2.802

Neighbours:
Cl: 3 with 3 Na, 1 with 2 Na
Na: 2 with 2 Cl, 1 with 3 Cl, 1 with 4 Cl


(RbCl)8 clusters (±0.5 kcal/mol)

| isomer | shape | neighbours per atom | relative energy (kcal/mol) |
| --- | --- | --- | --- |
| A | long | 3.5 | 0 |
| B | compact | 3.5 | 6 |
| C | compact | 3.6 | 8 |
| D | compact | 3.2 | 9 |
| E | compact | 3.6 | 10 |

Isomer A (Å):
Rb -1.742 4.719 2.366
Cl 0.546 -4.267 -2.289
Cl 1.986 -0.352 -0.763
Rb -3.154 0.815 0.870
Cl -1.903 1.529 -1.985
Cl -4.317 3.723 1.010
Rb 0.775 2.571 -0.576
Rb -0.640 -4.925 0.472
Rb -3.096 4.390 -1.734
Rb -0.689 -1.385 -2.183
Cl -0.534 5.416 -0.375
Cl -0.484 1.869 2.279
Cl -1.924 -2.097 0.680
Rb 0.743 -1.050 2.099
Rb 3.106 -3.252 -0.918
Cl 1.934 -3.943 1.841

Neighbours:
Cl: 4 with 3 Rb, 4 with 4 Rb
Rb: 4 with 3 Cl, 4 with 4 Cl

Isomer B (Å):
16
Rb8Cl8
Cl     -3.785      0.989      2.034
Cl      3.562     -2.491      1.825
Rb      0.860     -2.566      3.252
Cl     -4.948     -1.380     -1.412
Rb      2.071     -1.943     -0.871
Cl      0.867     -1.240     -3.658
Rb     -0.692      1.156      1.280
Cl     -1.819      1.732     -1.776
Cl      2.239      1.192     -0.252
Rb     -3.948     -1.975      1.415
Cl      1.037      0.403      3.847
Rb     -4.755      1.643     -0.786
Rb      1.005      1.751     -3.023
Rb     -1.984     -1.400     -2.410
Rb      3.718      0.545      2.393
Cl     -0.872     -2.150      0.612

Neighbours:
Cl: 5 with 3 Rb, 2 with 4 Rb, 1 with 5 Rb
Rb: 5 with 3 Cl, 2 with 4 Cl, 1 with 5 Cl

Isomer C (Å):
16
Rb8Cl8
Rb      1.046      0.464      0.105
Cl      3.490      2.300      0.737
Rb     -1.536      1.967      3.526
Cl     -0.831      3.045      0.574
Rb     -3.127      1.396     -0.662
Cl     -1.390     -1.203     -1.116
Rb      0.676     -3.549     -0.873
Cl      2.789     -2.133      0.987
Cl      0.033     -0.749      3.175
Rb      1.684      4.529      1.714
Cl      1.323      3.002      4.343
Rb      2.996      0.589      3.248
Cl     -4.003      0.541      2.123
Rb     -2.491     -2.152      1.767
Cl     -0.754     -4.793      1.535
Rb      1.359     -3.540      3.314

Neighbours:
Cl: 4 with 3 Rb, 3 with 4 Rb, 1 with 5 Rb
Rb: 4 with 3 Cl, 3 with 4 Cl, 1 with 5 Cl


Li2CO3 clusters (machine-learned potential, ±0.5 kcal/mol)

| isomer | shape | neighbours per atom | relative energy (kcal/mol) |
| --- | --- | --- | --- |
| A | flat | 2.3 | 0 |
| B | flat | 2.0 | 18 |
| C | compact | 2.3 | 28 |
| D | flat | 2.0 | 84 |
| E | flat | 2.0 | 97 |
| F | flat | 2.0 | 97 |

Isomer A (Å):
6
CLi2O3
Li     -0.075     -0.422     -2.580
O      -0.639     -0.329     -0.871
Li      1.746      2.050     -0.728
O       0.510      1.231      0.299
O       0.965      0.867     -1.853
C       0.237      0.573     -0.745

Neighbours:
C: 1 with 3 O
Li: 2 with 2 O
O: 2 with 1 C and 1 Li, 1 with 1 C and 2 Li

Isomer B (Å):
atom,x,y,z
O,-0.200,0.928,0.901
C,-0.503,0.176,-0.093
O,0.327,-0.711,-0.522
O,-1.650,0.317,-0.658
Li,1.133,-1.880,-1.281
Li,-1.844,1.599,0.595

Neighbours:
C: 1 with 3 O
Li: 1 with 1 O, 1 with 2 O
O: 3 with 1 C and 1 Li

Isomer C (Å):
6
CLi2O3
Li     -1.847      0.895      0.295
C      -0.051      1.204     -0.630
O       0.949      0.619     -0.980
O      -0.247      1.801      0.568
Li     -0.903      3.062     -0.629
O      -1.172      1.378     -1.367

Neighbours:
C: 1 with 3 O
Li: 2 with 2 O
O: 2 with 1 C and 2 Li, 1 with 1 C